Conformers, computed (gas phase, atoms numbered as in the SMILES, hydrogens last, machine-learned potential, ±0.4 kJ/mol)

CC(=O)Nc1c(N(C)C)ncc(/N=N/c2cnno2)c1O

conformer	shape	energy above the lowest (kJ/mol)
1	C1-C2-N4-C5 -175°; C2-N4-C5-C6 150°; C5-C6-N7-C8 158°; C11-C12-N13-N14 15°; N13-N14-C15-C16 -1°; hydrogen bond O21-H···O3 1.61 Å	0.00
2	C1-C2-N4-C5 173°; C2-N4-C5-C6 -149°; C5-C6-N7-C8 -159°; C11-C12-N13-N14 -18°; N13-N14-C15-C16 179°; hydrogen bond O21-H···O3 1.62 Å	4.16
3	C1-C2-N4-C5 -171°; C2-N4-C5-C6 147°; C5-C6-N7-C8 159°; C11-C12-N13-N14 -19°; N13-N14-C15-C16 176°; hydrogen bond O21-H···O3 1.63 Å	6.02
4	C1-C2-N4-C5 175°; C2-N4-C5-C6 -148°; C5-C6-N7-C8 -159°; C11-C12-N13-N14 -176°; N13-N14-C15-C16 0°; hydrogen bond O21-H···O3 1.60 Å	8.04

C=C/C=C(/C(=O)C(F)(F)F)c1ccc(C#N)cc1

conformer	shape	energy above the lowest (kJ/mol)
1	C1-C2-C3-C4 -178°; C3-C4-C5-O6 177°; C4-C5-C7-F8 62°; C3-C4-C11-C12 59°	0.00
2	C1-C2-C3-C4 180°; C3-C4-C5-O6 180°; C4-C5-C7-F8 -60°; C3-C4-C11-C12 90°	2.31
3	C1-C2-C3-C4 180°; C3-C4-C5-O6 1°; C4-C5-C7-F8 179°; C3-C4-C11-C12 88°	4.89
4	C1-C2-C3-C4 33°; C3-C4-C5-O6 179°; C4-C5-C7-F8 180°; C3-C4-C11-C12 -119°	17.52
5	C1-C2-C3-C4 28°; C3-C4-C5-O6 16°; C4-C5-C7-F8 47°; C3-C4-C11-C12 -108°	21.10

O=C(O)CSCOc1ccccc1

conformer	shape	energy above the lowest (kJ/mol)
1	O1-C2-O3-H14 1°; O1-C2-C4-S5 14°; C2-C4-S5-C6 -70°; C4-S5-C6-O7 -59°; S5-C6-O7-C8 -75°	0.00
2	O1-C2-O3-H14 -4°; O1-C2-C4-S5 133°; C2-C4-S5-C6 -69°; C4-S5-C6-O7 58°; S5-C6-O7-C8 72°	1.66
3	O1-C2-O3-H14 -173°; O1-C2-C4-S5 159°; C2-C4-S5-C6 -78°; C4-S5-C6-O7 60°; S5-C6-O7-C8 75°	4.67
4	O1-C2-O3-H14 1°; O1-C2-C4-S5 16°; C2-C4-S5-C6 -70°; C4-S5-C6-O7 -64°; S5-C6-O7-C8 174°	4.73
5	O1-C2-O3-H14 1°; O1-C2-C4-S5 -105°; C2-C4-S5-C6 -82°; C4-S5-C6-O7 -64°; S5-C6-O7-C8 173°	5.04

O=C(F)C(=O)C(F)F

conformer	shape	energy above the lowest (kJ/mol)
1	O1-C2-C4-O5 180°; C2-C4-C6-F7 -59°	0.00
2	O1-C2-C4-O5 -5°; C2-C4-C6-F7 63°	3.50

CO/C(O)=C\C(=O)C[SiH3]

conformer	shape	energy above the lowest (kJ/mol)
1	C1-O2-C3-O4 -14°; O2-C3-O4-H13 178°; C3-C5-C6-O7 -179°; C5-C6-C8-Si9 -80°	0.00
2	C1-O2-C3-O4 0°; O2-C3-O4-H13 180°; C3-C5-C6-O7 180°; C5-C6-C8-Si9 -180°	3.77

C[C@@]1(CSc2cc3cnncc3cn2)C[C@@H](/C=N\O)CO1

conformer	shape	energy above the lowest (kJ/mol)
1	C1-C2-C3-S4 -74°; C2-C3-S4-C5 -82°; C3-S4-C5-C6 161°; C15-C16-C17-N18 -160°; C17-N18-O19-H35 178°	0.00
2	C1-C2-C3-S4 -174°; C2-C3-S4-C5 -102°; C3-S4-C5-C6 -179°; C15-C16-C17-N18 -77°; C17-N18-O19-H35 -178°	0.56
3	C1-C2-C3-S4 64°; C2-C3-S4-C5 -95°; C3-S4-C5-C6 171°; C15-C16-C17-N18 -88°; C17-N18-O19-H35 -179°	4.94
4	C1-C2-C3-S4 62°; C2-C3-S4-C5 -95°; C3-S4-C5-C6 172°; C15-C16-C17-N18 -112°; C17-N18-O19-H35 -179°	5.00
5	C1-C2-C3-S4 66°; C2-C3-S4-C5 -92°; C3-S4-C5-C6 165°; C15-C16-C17-N18 -177°; C17-N18-O19-H35 180°	5.23